Computed geometry and vibrations (gas phase, Å, at the energy minimum):

COc1ccc([C@@H]2C(=O)NC(=O)[C@@H]2[C@H]2CO2)cc1, C13H13NO4

31
C13H13NO4
H -0.76 4.03 1.60
C -0.70 2.00 0.76
H 1.96 0.73 -0.77
H -1.85 3.77 0.14
H -1.30 1.33 0.16
H 0.03 -0.79 -4.67
C 0.63 -0.52 0.34
C 0.27 -1.84 -4.48
H 1.35 -1.97 -4.45
C -1.02 3.42 0.74
O -2.00 1.41 3.37
H 1.45 -0.27 -2.94
C 0.68 -0.75 2.84
C 0.02 -1.68 -2.14
C 1.24 -0.08 -0.82
C 0.92 0.18 1.65
H -0.14 -2.45 -5.28
H 0.57 2.18 2.42
O -0.34 -2.30 -3.29
O 0.09 2.91 -0.00
C -0.30 -1.56 0.25
C -0.61 -2.13 -0.98
C -0.98 0.88 2.99
N -0.46 -0.30 3.49
O 1.32 -1.72 3.16
C 0.95 -0.64 -2.06
C -0.01 1.39 1.94
H -1.32 -2.94 -1.06
H -0.86 -0.78 4.28
H -0.80 -1.94 1.13
H 1.97 0.48 1.66

Frequencies (harmonic, cm-1): 27, 28, 42, 66, 98, 120, 137, 158, 169, 203, 258, 282, 300, 320, 377, 403, 421, 439, 455, 529, 539, 580, 622, 645, 648, 671, 699, 720, 763, 788, 825, 827, 846, 856, 890, 915, 945, 953, 966, 972, 1031, 1052, 1082, 1097, 1135, 1149, 1162, 1178, 1183, 1203, 1211, 1213, 1219, 1231, 1261, 1291, 1294, 1303, 1315, 1339, 1358, 1360, 1375, 1456, 1461, 1480, 1507, 1518, 1537, 1557, 1629, 1664, 1802, 1843, 3023, 3050, 3093, 3098, 3121, 3150, 3160, 3175, 3182, 3207, 3219, 3222, 3621
Zero-point energy: 153.4 kcal/mol
Entropy at 298.15 K (vibrations below 60 cm^-1 counted as 60): 531.4 J/(mol K)
Rotational constants (GHz): 0.675, 0.281, 0.229

COc1ccc([C@@H]2C(=O)NC(=O)[C@H]2[C@H]2CO2)cc1, C13H13NO4

31
C13H13NO4
H -0.42 -2.42 2.66
C 0.42 0.45 5.21
C 1.98 0.74 -3.81
H 1.97 1.01 -1.64
H 0.21 1.79 3.11
C -0.40 -1.02 -3.23
C -0.58 -1.24 0.87
H 1.32 0.97 4.91
C -0.23 1.11 1.13
C -0.51 0.03 0.30
C -0.36 -1.44 2.22
H -0.42 1.16 5.24
C -0.72 0.23 -1.17
O 0.04 -1.53 -4.23
C 0.37 -0.39 -2.08
H 0.56 0.03 6.20
C 1.40 0.62 -2.48
H -0.19 2.11 0.71
O 0.94 1.63 -3.38
H -0.82 -2.10 0.25
N -1.74 -0.98 -2.90
H 1.69 0.04 -4.58
H -0.78 1.30 -1.39
C -0.07 -0.34 3.04
C -2.03 -0.36 -1.69
O 0.14 -0.63 4.35
H 0.86 -1.21 -1.55
H -2.46 -1.39 -3.48
O -3.12 -0.29 -1.19
C -0.01 0.93 2.50
H 2.95 1.20 -3.91

Frequencies (harmonic, cm-1): 16, 28, 50, 69, 96, 108, 134, 164, 184, 200, 228, 265, 319, 366, 386, 404, 423, 432, 500, 530, 546, 576, 626, 644, 646, 662, 677, 737, 750, 792, 806, 824, 842, 870, 890, 929, 942, 962, 968, 975, 1031, 1081, 1085, 1107, 1111, 1130, 1172, 1183, 1185, 1195, 1198, 1211, 1215, 1231, 1268, 1285, 1294, 1322, 1340, 1345, 1371, 1382, 1385, 1441, 1457, 1480, 1507, 1517, 1533, 1557, 1631, 1668, 1800, 1842, 3023, 3043, 3052, 3092, 3120, 3130, 3161, 3162, 3176, 3207, 3222, 3240, 3620
Zero-point energy: 153.5 kcal/mol
Entropy at 298.15 K (vibrations below 60 cm^-1 counted as 60): 531.5 J/(mol K)
Rotational constants (GHz): 0.858, 0.222, 0.199

C=C[C@@H](S)OC(=O)CF, C5H7FO2S

16
C5H7FO2S
H -1.23 2.21 1.75
S -0.40 2.22 -1.08
H 1.43 -2.02 -2.19
C -0.53 1.42 1.49
H -1.02 1.61 -2.10
O -1.00 -0.89 -1.86
H 0.37 -3.08 -1.25
O 0.19 -0.22 -0.06
C 0.92 -2.14 -1.24
H 0.45 1.45 3.34
F 1.85 -2.17 -0.23
C -0.71 0.88 0.11
C 0.39 1.01 2.36
H -1.72 0.52 -0.05
H 1.09 0.23 2.10
C -0.07 -1.02 -1.09

Frequencies (harmonic, cm-1): 48, 83, 92, 112, 124, 228, 260, 317, 345, 400, 495, 560, 589, 614, 677, 790, 896, 923, 963, 983, 1014, 1046, 1052, 1117, 1132, 1256, 1280, 1319, 1326, 1379, 1411, 1455, 1490, 1694, 1794, 2705, 3077, 3102, 3133, 3164, 3186, 3262
Zero-point energy: 72.8 kcal/mol
Entropy at 298.15 K (vibrations below 60 cm^-1 counted as 60): 417.2 J/(mol K)
Rotational constants (GHz): 1.820, 0.984, 0.722